# Computed bonds broken and formed (isolated molecules, 298.15 K, bond dissociation enthalpies in kJ/mol, machine-learned potential, ±1.8 kJ/mol)

C=C(C)CC=N + hydrogen fluoride, F → N=CCF + propene, C=CC; broken C-C in C=C(C)CC=N 368.6, F-H in hydrogen fluoride, F 570.3; formed C-F in N=CCF 420.7, C-H in propene, C=CC 450.4; ΔH 938.9 - 871.1 = 67.8 kJ/mol

COCCS + bromine, BrBr → SCBr + COCBr; broken C-C in COCCS 339.3, Br-Br in bromine, BrBr 192.5; formed C-Br in SCBr 260.7, C-Br in COCBr 290.0; ΔH 531.8 - 550.7 = -18.9 kJ/mol